Geometry of C=CCS/C=C/N, C5H9NS (calculated, isolated molecules, Å, at the energy minimum)

16
C5H9NS
H -2.641 -0.744 -1.823
N -1.950 -1.468 -1.922
C 1.112 1.462 1.184
H -1.458 0.185 0.167
H 0.714 3.295 0.222
C 1.541 0.038 1.107
C -0.918 -0.755 0.150
H 1.337 1.929 -0.858
C 1.049 2.272 0.128
H -0.559 -2.576 -0.831
H 2.295 -0.190 1.862
H 1.946 -0.201 0.124
H -2.331 -2.311 -2.313
C -1.115 -1.647 -0.831
S 0.171 -1.108 1.474
H 0.805 1.819 2.160

Rotational constants (GHz): 3.212, 1.247, 0.964